Relaxed molecules, calculated positions (Å). Atoms in no particular order

| atom | x (Å) | y (Å) | z (Å) |
| --- | --- | --- | --- |
| H1 | 0.150 | -1.393 | 1.189 |
| H2 | 0.708 | 1.034 | 0.976 |
| H3 | -1.309 | 0.781 | -3.238 |
| H4 | -1.040 | 2.369 | 0.844 |
| H5 | 1.218 | -1.747 | -0.160 |
| N6 | -1.834 | -0.099 | 2.612 |
| H7 | -2.733 | 2.051 | 0.501 |
| C8 | -1.000 | -0.222 | -2.960 |
| H9 | -1.862 | -0.761 | -2.579 |
| H10 | 3.162 | -0.847 | 1.149 |
| C11 | -1.814 | 0.650 | 1.731 |
| H12 | 2.367 | -2.152 | 2.027 |
| C13 | 1.060 | -1.072 | 0.681 |
| C14 | 2.236 | -1.142 | 1.642 |
| H15 | -0.563 | -0.740 | -3.807 |
| C16 | -0.286 | 0.423 | -0.816 |
| H17 | 1.764 | 0.663 | -0.384 |
| C18 | -1.756 | 1.582 | 0.595 |
| H19 | 2.081 | -0.479 | 2.494 |
| O20 | 0.032 | -0.173 | -1.976 |
| C21 | 0.863 | 0.348 | 0.144 |
| N22 | -1.446 | 0.925 | -0.665 |

SMILES: CCC/C(=N\CC#N)OC

| atom | x (Å) | y (Å) | z (Å) |
| --- | --- | --- | --- |
| C1 | 0.860 | 2.080 | 0.693 |
| H2 | -0.981 | -1.939 | 1.735 |
| O3 | -0.965 | 0.502 | 0.924 |
| C4 | -0.364 | 1.708 | 1.070 |
| C5 | 0.943 | -0.432 | -1.918 |
| H6 | -1.949 | -1.809 | 0.260 |
| H7 | 1.903 | -0.615 | -1.452 |
| H8 | 1.545 | 1.440 | 0.164 |
| H9 | 0.796 | -0.549 | 0.704 |
| H10 | -0.409 | -2.678 | 0.226 |
| H11 | 1.172 | 3.088 | 0.917 |
| C12 | -0.168 | -0.340 | -1.190 |
| H13 | 0.925 | -0.328 | -2.992 |
| H14 | -1.031 | 2.392 | 1.575 |
| C15 | -0.933 | -1.827 | 0.654 |
| H16 | -1.124 | -0.150 | -1.664 |
| C17 | -0.218 | -0.540 | 0.295 |

SMILES: C=CO[C@@H](C)C=C

| atom | x (Å) | y (Å) | z (Å) |
| --- | --- | --- | --- |
| H1 | -2.338 | 0.048 | -2.165 |
| C2 | 2.544 | -1.433 | 1.224 |
| C3 | 2.453 | -0.586 | 0.138 |
| C4 | 0.249 | -2.037 | 1.032 |
| C5 | -1.082 | 1.441 | -1.172 |
| O6 | -1.736 | 1.593 | -0.017 |
| S7 | -2.444 | -2.066 | -0.502 |
| C8 | -1.328 | 0.068 | -1.762 |
| C9 | -1.190 | -1.057 | -0.761 |
| H10 | 3.322 | -0.036 | -0.191 |
| H11 | 1.576 | -2.811 | 2.545 |
| H12 | -0.491 | 3.030 | 0.815 |
| O13 | -0.402 | 2.295 | -1.681 |
| C14 | 0.109 | -1.186 | -0.074 |
| H15 | -1.911 | 3.663 | -0.035 |
| H16 | -0.612 | -2.593 | 1.369 |
| H17 | -0.628 | -0.060 | -2.586 |
| C18 | 1.229 | -0.463 | -0.506 |
| F19 | 3.717 | -1.552 | 1.858 |
| C20 | -1.547 | 2.869 | 0.610 |
| H21 | 1.165 | 0.203 | -1.354 |
| C22 | 1.461 | -2.163 | 1.688 |
| H23 | -2.116 | 2.826 | 1.530 |

SMILES: COC(=O)CC(=S)c1ccc(F)cc1

| atom | x (Å) | y (Å) | z (Å) |
| --- | --- | --- | --- |
| H1 | -1.065 | -1.805 | -2.862 |
| H2 | 1.700 | 0.635 | 3.743 |
| H3 | -0.567 | 0.931 | 2.762 |
| H4 | -1.108 | 2.352 | -1.406 |
| C5 | 0.362 | -1.887 | 1.141 |
| H6 | 2.349 | 1.361 | -2.387 |
| C7 | -1.808 | -0.630 | 0.900 |
| H8 | -2.470 | -1.446 | 1.184 |
| C9 | 1.477 | 2.820 | -0.951 |
| H10 | 1.225 | 0.740 | -0.247 |
| C11 | -1.731 | -0.609 | -0.609 |
| N12 | -1.293 | 0.297 | -1.376 |
| H13 | 2.266 | -2.878 | 1.390 |
| C14 | 1.440 | 1.880 | -2.126 |
| H15 | -1.085 | 1.692 | 0.225 |
| H16 | 2.409 | 2.932 | -0.419 |
| H17 | 0.875 | 3.716 | -1.006 |
| O18 | -2.182 | -1.781 | -1.115 |
| C19 | -0.750 | 1.515 | -0.802 |
| H20 | -2.254 | 0.298 | 1.257 |
| H21 | -0.004 | -2.592 | 0.406 |
| C22 | 1.310 | -0.062 | 3.016 |
| C23 | 0.042 | 0.090 | 2.462 |
| C24 | 1.630 | -2.055 | 1.680 |
| C25 | 2.080 | -1.134 | 2.609 |
| H26 | 0.807 | 2.143 | -2.960 |
| F27 | 3.309 | -1.287 | 3.131 |
| H28 | -2.692 | -1.136 | -3.021 |
| C29 | 0.754 | 1.508 | -0.846 |
| H30 | -2.483 | -2.893 | -2.760 |
| C31 | -0.445 | -0.814 | 1.523 |
| C32 | -2.097 | -1.905 | -2.534 |

SMILES: CO/C(Cc1ccc(F)cc1)=N/CC1CC1

| atom | x (Å) | y (Å) | z (Å) |
| --- | --- | --- | --- |
| C1 | 0.082 | -0.476 | -1.851 |
| C2 | -0.159 | 0.532 | 0.888 |
| O3 | 0.796 | 0.633 | -1.339 |
| H4 | 1.716 | 1.340 | 0.293 |
| Br5 | -1.254 | 2.059 | 0.749 |
| O6 | -1.556 | -0.303 | 2.410 |
| H7 | -0.905 | -0.566 | -1.389 |
| H8 | -1.576 | -1.120 | 2.915 |
| H9 | -0.038 | -0.306 | -2.916 |
| C10 | 1.075 | 0.501 | 0.029 |
| H11 | 1.593 | -0.438 | 0.246 |
| H12 | 0.635 | -1.404 | -1.688 |
| N13 | -0.409 | -0.453 | 1.649 |

SMILES: COC/C(Br)=N/O

| atom | x (Å) | y (Å) | z (Å) |
| --- | --- | --- | --- |
| H1 | 3.029 | 0.127 | 0.691 |
| C2 | 1.286 | -0.660 | -0.320 |
| H3 | -1.704 | -1.324 | -1.464 |
| C4 | -1.793 | 0.930 | 0.454 |
| H5 | -2.396 | 2.516 | 1.697 |
| C6 | -0.761 | 0.073 | -0.083 |
| O7 | 0.517 | 0.265 | 0.327 |
| H8 | -0.587 | 2.124 | 1.706 |
| O9 | 3.501 | -1.412 | -0.537 |
| C10 | -0.815 | -0.960 | -0.981 |
| H11 | -2.791 | 0.725 | 0.089 |
| C12 | 2.711 | -0.644 | -0.030 |
| C13 | -1.579 | 1.911 | 1.336 |
| H14 | 0.871 | -2.237 | -1.753 |
| C15 | 0.512 | -1.435 | -1.134 |

SMILES: C=Cc1ccc(C=O)o1

| atom | x (Å) | y (Å) | z (Å) |
| --- | --- | --- | --- |
| H1 | -4.305 | 0.016 | -1.162 |
| S2 | -2.161 | -0.983 | -0.721 |
| C3 | -3.931 | -0.744 | -0.480 |
| C4 | -1.614 | 0.645 | -0.431 |
| H5 | -2.367 | 1.414 | -0.547 |
| F6 | 4.124 | 0.637 | 1.732 |
| C7 | -0.350 | 0.997 | -0.134 |
| H8 | -4.149 | -0.474 | 0.549 |
| N9 | 1.903 | 0.494 | 0.264 |
| C10 | 4.038 | -0.135 | 0.657 |
| F11 | 4.808 | -1.195 | 0.830 |
| H12 | -0.100 | 2.044 | -0.037 |
| F13 | 4.492 | 0.559 | -0.378 |
| O14 | 2.778 | -0.607 | 0.454 |
| H15 | -4.406 | -1.693 | -0.713 |
| H16 | 0.522 | -1.022 | 0.055 |
| C17 | 0.720 | 0.046 | 0.064 |

SMILES: CS/C=C\C=N\OC(F)(F)F

| atom | x (Å) | y (Å) | z (Å) |
| --- | --- | --- | --- |
| N1 | -1.550 | -0.999 | 0.590 |
| H2 | -2.273 | -1.363 | -2.451 |
| S3 | -1.867 | -3.422 | -1.387 |
| C4 | 2.730 | 1.767 | 0.621 |
| O5 | 1.611 | 1.980 | -0.117 |
| C6 | 0.583 | 1.362 | 0.536 |
| H7 | 3.142 | 0.725 | 2.481 |
| C8 | 1.040 | 0.767 | 1.668 |
| H9 | 0.441 | 0.196 | 2.354 |
| H10 | -1.859 | -1.962 | 0.702 |
| C11 | -0.748 | 1.450 | -0.102 |
| O12 | -0.944 | 0.428 | -1.098 |
| H13 | -0.661 | -3.747 | -0.909 |
| C14 | -1.466 | -1.717 | -1.810 |
| C15 | 2.444 | 1.033 | 1.725 |
| H16 | 3.634 | 2.200 | 0.236 |
| H17 | -0.553 | -1.674 | -2.401 |
| H18 | -0.838 | 2.384 | -0.649 |
| H19 | -1.529 | 1.369 | 0.649 |
| C20 | -1.336 | -0.775 | -0.636 |

SMILES: N=C(CS)OCc1ccco1